Vibrations, calculated (isolated molecules, harmonic)

**CS(=O)(=O)[C@@H]1c2[nH]c(O)cc2O[C@H]1NCc1ccccc1, C14H16N2O4S**

Vibrational wavenumbers, cm⁻¹: 17, 21, 27, 46, 56, 73, 110, 144, 190, 196, 201, 213, 243, 247, 269, 281, 300, 325, 340, 382, 410, 415, 451, 457, 489, 495, 531, 574, 580, 622, 628, 658, 675, 704, 710, 725, 733, 753, 761, 788, 818, 854, 862, 862, 916, 930, 971, 982, 990, 994, 1007, 1016, 1020, 1028, 1048, 1068, 1107, 1133, 1154, 1164, 1169, 1173, 1188, 1196, 1209, 1240, 1251, 1271, 1294, 1327, 1332, 1348, 1354, 1365, 1368, 1404, 1426, 1456, 1461, 1488, 1506, 1511, 1519, 1536, 1542, 1587, 1635, 1639, 1655, 3022, 3057, 3078, 3081, 3120, 3166, 3170, 3172, 3181, 3189, 3198, 3208, 3267, 3521, 3679, 3865
Zero-point energy: 7.947 eV
Entropy at 298.15 K (vibrations below 60 cm^-1 counted as 60): 595.7 J/(mol K)
Rotational constants (GHz): 0.533, 0.176, 0.150

**CS(=O)(=O)/C=C/[C@@H](S)c1nnsn1, C5H7N3O2S3**

Vibrational wavenumbers, cm⁻¹: 25, 35, 50, 88, 105, 127, 189, 212, 230, 252, 275, 322, 322, 364, 390, 481, 510, 543, 560, 622, 680, 728, 756, 786, 813, 837, 862, 875, 953, 975, 984, 1002, 1012, 1123, 1170, 1185, 1219, 1268, 1304, 1320, 1347, 1353, 1382, 1461, 1462, 1505, 1684, 2697, 3060, 3111, 3165, 3176, 3177, 3187
Zero-point energy: 3.553 eV
Entropy at 298.15 K (vibrations below 60 cm^-1 counted as 60): 495.0 J/(mol K)
Rotational constants (GHz): 0.992, 0.265, 0.232

**CS(=O)(=O)/C=C/c1ccc2c(c1)CCOCC2, C13H16O3S**

Vibrational wavenumbers, cm⁻¹: 19, 39, 68, 79, 108, 131, 169, 208, 216, 225, 258, 276, 320, 325, 357, 386, 403, 418, 451, 480, 507, 509, 536, 561, 583, 627, 730, 736, 755, 783, 811, 832, 843, 858, 889, 902, 946, 971, 975, 982, 983, 1002, 1010, 1040, 1071, 1095, 1133, 1168, 1174, 1180, 1207, 1219, 1221, 1247, 1276, 1288, 1318, 1330, 1340, 1352, 1353, 1367, 1376, 1379, 1397, 1424, 1456, 1461, 1463, 1474, 1480, 1496, 1505, 1538, 1613, 1658, 1672, 2993, 2996, 3032, 3033, 3060, 3084, 3086, 3101, 3102, 3161, 3164, 3171, 3174, 3176, 3190, 3198
Zero-point energy: 7.362 eV
Entropy at 298.15 K (vibrations below 60 cm^-1 counted as 60): 528.1 J/(mol K)
Rotational constants (GHz): 1.192, 0.157, 0.145

**CS(=O)(=O)/C=C\c1ccc2c(c1)CCOCC2, C13H16O3S**

Vibrational wavenumbers, cm⁻¹: 22, 44, 75, 96, 118, 140, 180, 203, 219, 238, 264, 281, 335, 348, 358, 390, 423, 433, 447, 469, 495, 527, 547, 570, 619, 651, 676, 720, 736, 750, 782, 830, 842, 853, 889, 940, 954, 970, 979, 979, 983, 992, 1001, 1039, 1071, 1095, 1132, 1160, 1174, 1176, 1212, 1216, 1222, 1241, 1262, 1289, 1327, 1338, 1349, 1351, 1363, 1371, 1378, 1396, 1400, 1423, 1454, 1459, 1464, 1474, 1481, 1495, 1504, 1540, 1609, 1656, 1660, 2988, 2991, 3032, 3034, 3060, 3084, 3088, 3100, 3104, 3139, 3165, 3170, 3178, 3186, 3196, 3204
Zero-point energy: 7.369 eV
Entropy at 298.15 K (vibrations below 60 cm^-1 counted as 60): 520.2 J/(mol K)
Rotational constants (GHz): 0.839, 0.244, 0.208

**CS(=O)(=O)/C=C\c1nccc([N+](=O)[O-])c1N, C8H9N3O4S**

Vibrational wavenumbers, cm⁻¹: 14, 40, 57, 69, 108, 127, 198, 215, 230, 259, 288, 311, 342, 377, 389, 415, 453, 460, 492, 513, 531, 560, 584, 604, 636, 654, 723, 749, 768, 786, 806, 847, 860, 885, 921, 977, 985, 987, 990, 1101, 1146, 1160, 1179, 1220, 1242, 1300, 1327, 1352, 1369, 1380, 1387, 1456, 1463, 1469, 1498, 1562, 1615, 1635, 1663, 1673, 3053, 3141, 3163, 3172, 3203, 3204, 3244, 3568, 3689
Zero-point energy: 4.888 eV
Entropy at 298.15 K (vibrations below 60 cm^-1 counted as 60): 510.2 J/(mol K)
Rotational constants (GHz): 1.040, 0.289, 0.266

**CS(=O)(=O)CC(=O)CC(=O)[C@@H]1CCC[C@@H](S)N(C(=O)O)CC1, C13H21NO6S2**

Vibrational wavenumbers, cm⁻¹: 19, 25, 29, 47, 64, 75, 86, 100, 115, 122, 145, 164, 177, 192, 198, 214, 237, 244, 268, 281, 310, 318, 340, 353, 360, 380, 391, 423, 434, 448, 484, 490, 497, 522, 541, 555, 570, 614, 629, 695, 708, 719, 770, 777, 784, 803, 834, 842, 863, 898, 906, 930, 944, 952, 980, 985, 988, 1020, 1032, 1045, 1068, 1077, 1105, 1124, 1142, 1157, 1173, 1174, 1185, 1210, 1234, 1251, 1255, 1259, 1268, 1279, 1310, 1316, 1333, 1340, 1358, 1364, 1378, 1382, 1383, 1390, 1404, 1407, 1416, 1444, 1449, 1458, 1466, 1483, 1490, 1498, 1500, 1505, 1516, 1760, 1774, 1788, 2701, 2993, 3025, 3032, 3038, 3043, 3051, 3058, 3062, 3078, 3081, 3093, 3097, 3100, 3112, 3123, 3155, 3161, 3170, 3179, 3809
Zero-point energy: 9.421 eV
Entropy at 298.15 K (vibrations below 60 cm^-1 counted as 60): 667.2 J/(mol K)
Rotational constants (GHz): 0.389, 0.134, 0.116